## Electron affinities of radicals, computed (isolated molecules, 298.15 K, ±0.5 kcal/mol)

{"radical": "CC(C)(C)c1ccc(C[O])[nH]1", "anion": "CC(C)(C)c1ccc(C[O-])[nH]1", "electron_affinity_kcal_per_mol": 54.3}
{"radical": "CC(C)(C)C1=CC=C(CO)[N]1", "anion": "CC(C)(C)c1ccc(CO)[n-]1", "electron_affinity_kcal_per_mol": 55.6}
{"radical": "CC(C)(C)C1=CC=C(Cl)[N]1", "anion": "CC(C)(C)c1ccc(Cl)[n-]1", "electron_affinity_kcal_per_mol": 55.2}
{"radical": "CC(C)(C)c1ccc([O])[nH]1", "anion": "CC(C)(C)c1ccc([O-])[nH]1", "electron_affinity_kcal_per_mol": 31.2}
{"radical": "CC(C)(C)C1=CC=C(O)[N]1", "anion": "CC(C)(C)c1ccc(O)[n-]1", "electron_affinity_kcal_per_mol": 41.6}
{"radical": "CC(C)(C)c1ccc([S])[nH]1", "anion": "CC(C)(C)c1ccc([S-])[nH]1", "electron_affinity_kcal_per_mol": 42.8}
{"radical": "CC(C)(C)C1=CC=C(S)[N]1", "anion": "CC(C)(C)c1ccc(S)[n-]1", "electron_affinity_kcal_per_mol": 49.9}
{"radical": "CC(C)(C)C1=CC=C[N]1", "anion": "CC(C)(C)c1ccc[n-]1", "electron_affinity_kcal_per_mol": 49.2}
{"radical": "CC(C)c1ccc(C([O])=O)[nH]1", "anion": "CC(C)c1ccc(C(=O)[O-])[nH]1", "electron_affinity_kcal_per_mol": 83.6}
{"radical": "CC(C)C1=CC=C(C(=O)O)[N]1", "anion": "CC(C)c1ccc(C(=O)O)[n-]1", "electron_affinity_kcal_per_mol": 70.3}
{"radical": "CC(C)c1ccc(C([NH])=O)[nH]1", "anion": "CC(C)c1ccc(C([NH-])=O)[nH]1", "electron_affinity_kcal_per_mol": 68.2}
{"radical": "CC(C)C1=CC=C(C(N)=O)[N]1", "anion": "CC(C)c1ccc(C(N)=O)[n-]1", "electron_affinity_kcal_per_mol": 61.7}
{"radical": "CC(C)C1=CC=C(C2CC2)[N]1", "anion": "CC(C)c1ccc(C2CC2)[n-]1", "electron_affinity_kcal_per_mol": 44.7}